Computed isomers of C9H12F2OSi (gas phase, 298.15 K, ±0.02 eV)

isomer,ΔH relative to the lowest isomer listed (eV)
COc1ccc([SiH2]CC(F)F)cc1,0.814
FC(F)[SiH2]OCCc1ccccc1,0.020
Cc1ccc(CO[SiH2]C(F)F)cc1,0.000